**Geometry (computed, isolated molecules, Å, at the energy minimum)**

Oc1ccc(C2CCC2)s1, C8H10OS:

Rotational constants (GHz): 3.169, 0.662, 0.598

20
Oc1ccc(C2CCC2)s1
O -2.4224 2.8748 1.7804
C 0.7133 1.0629 1.4786
H 0.1830 2.6972 2.8989
C -0.0761 -2.0508 -0.5444
C -1.3487 2.0904 1.5078
C 0.4454 -2.1094 -1.9958
H 1.6942 -0.8934 -0.0476
H 1.5193 -0.1440 -2.4117
S -1.5179 0.9395 0.2360
H 1.3997 -2.6312 -2.0500
H -0.2197 -2.5007 -2.7610
H -2.1949 3.4505 2.5143
C 0.6493 -0.5813 -1.9271
H -1.1545 -1.8910 -0.5215
H -0.2465 -0.0514 -2.2516
H 1.7309 0.8673 1.7836
C 0.1102 0.3768 0.4676
H 0.1807 -2.8567 0.1392
C -0.1178 2.0535 2.0859
C 0.6725 -0.7029 -0.3815

c1cc([C@@H]2CO2)sc1C1CC1, C9H10OS:

Rotational constants (GHz): 3.126, 0.490, 0.456

21
c1cc([C@@H]2CO2)sc1C1CC1
C 0.9674 -0.0204 -0.3161
C -1.1576 1.1441 0.2541
H -3.6351 0.2700 1.1082
C -2.2194 1.9375 0.9045
H -2.1265 0.4420 -1.5274
H -1.8920 2.8139 1.4530
H 1.8648 -2.2333 1.0364
H 1.8313 -2.3586 -1.4560
C 2.6560 -1.8366 -0.9959
H 0.1309 -0.7976 -2.1378
H 3.5961 -1.9130 -1.5195
S 0.4001 0.9851 0.9694
C -3.4940 1.3263 1.2982
C -0.0182 -0.2125 -1.2427
O -3.3959 2.1386 0.1261
C 2.3508 -0.5386 -0.3034
H 3.1270 0.2141 -0.3426
H -4.0694 1.7595 2.1062
C 2.6811 -1.7700 0.5033
H 3.6379 -1.8015 1.0011
C -1.2353 0.4510 -0.9190

c1ccc(-c2ccc(C3CC3)s2)cc1, C13H12S:

Rotational constants (GHz): 2.247, 0.290, 0.264

26
c1ccc(-c2ccc(C3CC3)s2)cc1
C 0.9104 -1.1526 2.3280
C -2.6511 0.3819 -2.1320
C -3.0486 -0.8931 -2.8320
C 3.0421 0.4881 3.0127
H 3.3171 -0.8228 4.6926
C -2.6441 0.3106 -3.6326
H -3.4637 0.9418 -1.6884
H 0.0914 -1.8052 2.0551
C 1.2138 -0.0529 1.5203
H 1.8489 1.2577 -0.9585
H 2.5140 1.6395 1.2837
H -4.0910 -1.1704 -2.8162
H 3.8658 1.1350 3.2789
C 0.4346 0.2440 0.3152
H 1.4127 -2.2814 4.0764
C 2.7320 -0.6091 3.8098
C -1.3677 0.4503 -1.4036
S -1.2199 -0.2286 0.1748
C 0.8413 0.8956 -0.8196
C -0.1846 1.0131 -1.7948
H -3.4111 0.8530 -4.1625
H -0.0575 1.4970 -2.7515
H -1.6832 0.2795 -4.1226
H -2.3492 -1.7136 -2.7800
C 1.6609 -1.4254 3.4647
C 2.2868 0.7681 1.8822

c1ccc(Cc2ccc(C3CC3)s2)cc1, C14H14S:

Rotational constants (GHz): 1.229, 0.272, 0.252

29
c1ccc(Cc2ccc(C3CC3)s2)cc1
H 1.5511 1.6100 4.9667
C 0.9967 -0.3595 4.3188
C 1.6230 -1.5222 -3.4102
C -0.1191 0.0855 -2.3859
C 0.3515 1.6673 3.1890
H -2.0867 -0.5644 -2.9583
H -0.8766 -1.0360 1.5734
C 0.4008 -1.5712 -4.2813
H 0.5356 -1.5644 -5.3516
C -0.9613 1.0059 -0.2225
C -0.3534 -0.4565 2.3233
H 1.5914 -2.0609 -2.4753
C -0.3423 0.9351 2.2288
H 0.2944 -2.1789 3.4202
C -1.9427 0.4379 -0.9827
H 0.3725 2.7476 3.1201
H 2.5893 -1.4799 -3.8883
C 1.0167 1.0267 4.2301
H 1.5146 -0.8607 5.1242
C 0.7303 -0.3130 -3.5279
S 0.5645 0.8864 -1.0164
C -1.4636 -0.0849 -2.2182
H -0.7594 2.6832 1.0834
H 1.1273 0.5024 -4.1179
H -2.9756 0.4010 -0.6676
H -2.1587 1.6704 1.3683
C 0.3102 -1.0995 3.3607
H -0.4364 -2.1524 -3.9274
C -1.0940 1.6451 1.1245

c1ccc(Cc2ccc(C3CCC3)s2)cc1, C15H16S:

Rotational constants (GHz): 1.048, 0.231, 0.216

32
c1ccc(Cc2ccc(C3CCC3)s2)cc1
C -0.9580 -2.3607 -4.0414
C -0.6241 -1.2405 0.6877
H -2.3596 -1.9492 -0.3375
C 0.1717 -1.5382 1.7563
H -1.2376 -3.1853 0.1897
H 0.3814 -2.5536 2.0609
C 1.0943 3.2191 1.2328
S -0.7454 0.4666 0.4788
C -0.6915 -2.2202 -1.6397
H 2.1705 3.3352 1.1254
C -0.5670 3.1663 2.5874
H 1.3272 -0.4100 3.2780
H 1.2730 2.1303 3.1060
H 0.8521 -2.3973 -5.1956
H -0.8950 3.2366 3.6219
H 0.9166 4.7626 2.7721
H -0.1931 5.0741 1.4246
H 0.6539 3.0324 0.2531
H -2.5844 -2.2985 -2.6423
C 1.2455 -2.2733 -3.0865
C 0.2727 0.7886 1.8384
C 0.4217 -2.3515 -4.2053
H 1.3354 -2.1284 -0.9466
H -1.4278 2.9643 1.9497
C -1.2983 -2.1886 -0.2537
H 2.3199 -2.2598 -3.2057
C 0.6825 -0.3820 2.4117
C 0.5830 2.1782 2.2616
C 0.3029 4.2982 2.0017
C 0.6924 -2.2058 -1.8139
H -1.6064 -2.4144 -4.9046
C -1.5086 -2.2951 -2.7650